# Calculated geometry (gas phase, Å, at the energy minimum)

21
C8H9BO3
C 2.0498 -0.2138 0.8524
B -2.3169 1.6767 0.0335
H 1.7846 0.3308 1.7412
H -3.4532 3.1879 -0.3619
O -1.8662 1.6660 -1.2517
H -0.4344 -1.7129 -1.9744
C -0.9531 -1.3142 -1.1149
H -2.0317 -1.3639 -1.0905
C -0.9588 -0.2823 1.1347
H -0.6737 -0.7833 2.0554
H -1.2570 0.9421 -1.4190
H -2.2700 0.9308 2.1616
C 3.3604 -0.4899 0.3544
H 3.8599 -1.6028 -1.5162
C 3.1824 -1.1830 -0.7963
C -0.2764 -0.7957 -0.0752
O -3.2298 2.6268 0.3839
C -1.8542 0.7169 1.1822
H 4.3020 -0.2091 0.7902
O 1.8607 -1.3627 -1.0526
C 1.1754 -0.7646 -0.0367

Structure: C=C(/C=C\B(O)O)c1ccco1